## Calculated conformers of COC(=O)[C@H]1O[C@H]1B(O)O (gas phase, atoms numbered as in the SMILES, hydrogens last, from a machine-learned potential, ±0.4 kJ/mol)

conformer	shape	relative energy (kJ/mol)
1	C1-O2-C3-O4 -1°; O2-C3-C5-O6 160°; O6-C7-B8-O9 -149°; C7-B8-O9-H16 180°; C7-B8-O10-H17 9°; hydrogen bond O10-H···O4 1.91 Å	0.00
2	C1-O2-C3-O4 -2°; O2-C3-C5-O6 163°; O6-C7-B8-O9 -151°; C7-B8-O9-H16 2°; C7-B8-O10-H17 8°; hydrogen bond O10-H···O4 1.94 Å	13.86
3	C1-O2-C3-O4 4°; O2-C3-C5-O6 26°; O6-C7-B8-O9 -150°; C7-B8-O9-H16 -177°; C7-B8-O10-H17 179°	39.82
4	C1-O2-C3-O4 0°; O2-C3-C5-O6 -159°; O6-C7-B8-O9 -147°; C7-B8-O9-H16 -178°; C7-B8-O10-H17 -179°	43.68